Distorted molecules, calculated positions (Å), relaxed positions (Å), forces (eV/Å, ±0.009) and work on the way back, half of force times distance (eV). Atoms in the order of the SMILES, hydrogens last

## C=C(C)/C=C/C=C/C(C)=O

Positions:
C1 -2.496 -1.133 -2.658
C2 -2.228 -0.605 -1.453
C3 -3.319 -0.176 -0.519
C4 -0.842 -0.440 -1.034
C5 -0.447 0.071 0.148
C6 0.943 0.213 0.515
C7 1.354 0.724 1.691
C8 2.764 0.883 2.086
C9 3.849 0.435 1.139
O10 3.036 1.374 3.167
H11 -3.512 -1.269 -2.998
H12 -1.699 -1.438 -3.323
H13 -3.262 -0.721 0.425
H14 -4.296 -0.357 -0.960
H15 -3.237 0.886 -0.287
H16 -0.084 -0.760 -1.742
H17 -1.182 0.398 0.875
H18 1.675 -0.117 -0.213
H19 0.634 1.060 2.428
H20 3.788 0.983 0.199
H21 3.747 -0.627 0.912
H22 4.737 0.602 1.566

Relaxed positions:
C1 -2.496 -1.133 -2.658
C2 -2.228 -0.605 -1.453
C3 -3.319 -0.176 -0.519
C4 -0.842 -0.440 -1.034
C5 -0.447 0.071 0.148
C6 0.943 0.213 0.515
C7 1.354 0.724 1.691
C8 2.764 0.883 2.086
C9 3.849 0.435 1.139
O10 3.036 1.374 3.167
H11 -3.512 -1.269 -2.998
H12 -1.699 -1.438 -3.323
H13 -3.262 -0.721 0.425
H14 -4.296 -0.357 -0.960
H15 -3.237 0.886 -0.287
H16 -0.084 -0.760 -1.742
H17 -1.182 0.398 0.875
H18 1.675 -0.117 -0.213
H19 0.634 1.060 2.428
H20 3.788 0.983 0.199
H21 3.747 -0.627 0.912
H22 4.813 0.617 1.603

Forces:
C1 -0.006 0.006 0.012
C2 0.034 -0.004 -0.005
C3 0.002 0.019 0.012
C4 -0.038 -0.012 -0.020
C5 -0.004 0.029 0.052
C6 0.009 0.013 0.044
C7 -0.045 -0.005 -0.020
C8 -0.083 -0.014 -0.058
C9 -3.169 -0.621 -1.529
O10 0.039 -0.009 0.002
H11 -0.005 -0.003 -0.006
H12 0.008 -0.002 -0.005
H13 0.000 0.001 0.000
H14 -0.008 -0.004 -0.009
H15 -0.005 -0.013 0.001
H16 0.006 -0.004 -0.008
H17 0.013 -0.008 -0.021
H18 0.009 -0.008 -0.014
H19 0.000 0.000 -0.001
H20 -0.060 -0.014 -0.025
H21 -0.054 0.015 -0.024
H22 3.356 0.637 1.620

Work:
C1 0.000
C2 0.000
C3 0.000
C4 0.000
C5 0.000
C6 0.000
C7 0.000
C8 0.000
C9 0.000
O10 0.000
H11 0.000
H12 0.000
H13 0.000
H14 0.000
H15 0.000
H16 0.000
H17 0.000
H18 0.000
H19 0.000
H20 0.000
H21 0.000
H22 0.162

Sum of the work: 0.162 eV. Energy above the relaxed shape: 0.150 eV

## CP(C)CSCC1CC1

Positions:
C1 1.930 2.269 1.071
P2 0.411 1.301 1.030
C3 -0.769 2.576 1.045
C4 0.359 0.964 -0.750
S5 1.543 -0.233 -1.449
C6 0.909 -1.706 -0.672
C7 -0.504 -2.176 -1.100
C8 -1.666 -1.708 -0.332
C9 -1.218 -3.168 -0.269
H10 2.184 2.497 2.143
H11 2.789 1.532 0.749
H12 1.904 3.077 0.441
H13 -1.780 2.205 0.926
H14 -0.599 3.411 0.412
H15 -0.828 2.997 2.061
H16 0.635 1.934 -1.365
H17 -0.750 0.636 -1.048
H18 1.696 -2.535 -0.895
H19 0.903 -1.653 0.431
H20 -0.614 -2.215 -2.113
H21 -2.529 -1.460 -0.896
H22 -1.546 -1.206 0.574
H23 -0.730 -3.484 0.528
H24 -1.830 -3.888 -0.818

Relaxed positions:
C1 1.966 2.220 1.101
P2 0.419 1.240 1.021
C3 -0.814 2.598 1.140
C4 0.343 0.980 -0.806
S5 1.545 -0.232 -1.401
C6 0.915 -1.754 -0.646
C7 -0.455 -2.161 -1.110
C8 -1.661 -1.729 -0.323
C9 -1.216 -3.164 -0.288
H10 2.134 2.554 2.123
H11 2.801 1.588 0.803
H12 1.925 3.091 0.443
H13 -1.811 2.206 0.939
H14 -0.600 3.404 0.435
H15 -0.810 3.002 2.151
H16 0.579 1.908 -1.332
H17 -0.661 0.672 -1.094
H18 1.656 -2.506 -0.920
H19 0.929 -1.650 0.440
H20 -0.573 -2.224 -2.183
H21 -2.565 -1.492 -0.864
H22 -1.484 -1.137 0.564
H23 -0.749 -3.517 0.619
H24 -1.814 -3.896 -0.809

Forces:
C1 2.437 -3.572 2.209
P2 1.052 -1.785 0.222
C3 -1.909 1.218 1.753
C4 -1.375 0.924 -2.825
S5 -0.517 0.250 0.529
C6 0.407 -2.663 0.244
C7 2.478 1.171 1.819
C8 -0.199 -1.309 -0.172
C9 -2.682 1.088 -4.060
H10 -0.304 0.228 -1.105
H11 -1.552 1.444 0.398
H12 0.073 2.173 -1.370
H13 -0.162 -0.198 -0.447
H14 0.215 0.645 -0.949
H15 0.276 -0.083 -0.095
H16 -0.790 -1.611 1.167
H17 2.371 0.786 0.532
H18 -1.293 1.310 0.133
H19 0.140 0.377 -0.330
H20 -0.385 -0.192 -2.550
H21 -0.743 0.012 -0.204
H22 0.368 1.022 1.071
H23 1.799 -1.370 3.638
H24 0.298 0.134 0.389

Work:
C1 0.165
P2 0.058
C3 0.140
C4 0.097
S5 0.012
C6 0.068
C7 0.060
C8 0.012
C9 0.038
H10 0.025
H11 0.042
H12 0.015
H13 0.000
H14 -0.013
H15 -0.002
H16 0.062
H17 0.107
H18 0.043
H19 0.001
H20 0.082
H21 0.010
H22 0.041
H23 0.171
H24 0.004

Sum of the work: 1.239 eV. Energy above the relaxed shape: 1.240 eV

## C=C/C=N\SC

Positions:
C1 -0.987 1.949 2.085
C2 -0.672 1.263 0.988
C3 0.153 0.021 1.026
N4 0.518 -0.731 0.076
S5 -0.032 -0.397 -1.507
C6 0.778 -1.725 -2.364
H7 -0.608 1.662 3.067
H8 -1.591 2.830 2.038
H9 -1.077 1.516 0.021
H10 0.535 -0.231 1.971
H11 0.568 -1.647 -3.361
H12 1.862 -1.669 -2.160
H13 0.432 -2.684 -1.932

Relaxed positions:
C1 -0.961 1.928 2.087
C2 -0.677 1.221 0.986
C3 0.166 0.036 1.039
N4 0.518 -0.727 0.066
S5 -0.020 -0.386 -1.498
C6 0.797 -1.750 -2.320
H7 -0.567 1.634 3.050
H8 -1.587 2.806 2.050
H9 -1.076 1.521 0.025
H10 0.553 -0.247 2.015
H11 0.548 -1.666 -3.377
H12 1.872 -1.676 -2.192
H13 0.433 -2.697 -1.933

Forces:
C1 0.447 -0.197 0.430
C2 0.229 -1.299 -0.335
C3 -0.837 1.834 -0.059
N4 0.030 -0.650 -1.301
S5 -0.216 0.488 0.305
C6 1.233 -1.090 3.489
H7 -0.089 0.024 -0.310
H8 -0.265 0.300 -0.024
H9 -0.046 0.302 -0.110
H10 0.470 -0.409 1.288
H11 -0.539 0.184 -2.519
H12 -0.473 0.058 -0.362
H13 0.058 0.451 -0.492

Work:
C1 0.008
C2 0.027
C3 0.008
N4 0.005
S5 0.003
C6 0.102
H7 0.000
H8 -0.004
H9 0.001
H10 0.036
H11 0.024
H12 0.003
H13 -0.003

Sum of the work: 0.210 eV. Energy above the relaxed shape: 0.201 eV

## FCCC1CCC1

Positions:
F1 -2.630 1.229 0.539
C2 -1.690 1.526 -0.491
C3 -0.294 1.353 0.036
C4 0.020 0.041 0.419
C5 1.466 -0.427 0.860
C6 1.173 -1.825 0.142
C7 0.111 -1.150 -0.664
H8 -1.963 0.764 -1.359
H9 -1.893 2.523 -0.850
H10 -0.177 2.063 0.822
H11 0.386 1.603 -0.884
H12 -0.735 -0.347 1.240
H13 1.626 -0.411 1.915
H14 2.152 0.152 0.313
H15 0.807 -2.541 0.829
H16 2.043 -2.248 -0.450
H17 -0.783 -1.735 -0.879
H18 0.375 -0.770 -1.570

Relaxed positions:
F1 -2.628 1.288 0.484
C2 -1.700 1.555 -0.519
C3 -0.301 1.368 0.012
C4 -0.024 -0.060 0.428
C5 1.408 -0.450 0.853
C6 1.200 -1.804 0.142
C7 0.060 -1.148 -0.668
H8 -1.908 0.868 -1.339
H9 -1.872 2.577 -0.855
H10 -0.144 2.050 0.852
H11 0.398 1.661 -0.777
H12 -0.734 -0.366 1.197
H13 1.641 -0.456 1.916
H14 2.145 0.161 0.331
H15 0.812 -2.553 0.830
H16 2.037 -2.227 -0.407
H17 -0.828 -1.740 -0.879
H18 0.437 -0.724 -1.600

Forces:
F1 0.651 0.408 -0.617
C2 -1.604 -2.267 -1.150
C3 0.252 2.804 -3.485
C4 -0.438 -6.208 2.300
C5 -2.270 -0.973 -0.584
C6 2.679 1.349 -0.588
C7 -2.425 0.165 2.355
H8 0.776 1.502 1.691
H9 -0.050 0.288 0.073
H10 0.473 0.663 0.531
H11 -0.915 0.139 1.614
H12 1.391 0.783 -1.410
H13 0.449 -0.018 0.597
H14 1.242 0.591 -0.528
H15 -0.399 -0.699 0.600
H16 -0.993 0.334 0.826
H17 -0.233 0.030 0.313
H18 1.411 1.109 -2.538

Work:
F1 0.030
C2 -0.009
C3 0.062
C4 0.333
C5 0.079
C6 0.050
C7 0.057
H8 0.116
H9 0.007
H10 0.011
H11 0.085
H12 0.024
H13 0.004
H14 -0.006
H15 0.003
H16 0.024
H17 0.005
H18 0.107

Sum of the work: 0.984 eV. Energy above the relaxed shape: 0.986 eV